Electron affinities of radicals, computed (isolated molecules, 298.15 K, ±1.9 kJ/mol)

radical: anion, electron affinity (kJ/mol)
- N#CC1(B([O])O)CO1: N#CC1(B([O-])O)CO1, 385